**Proton affinities (calculated, isolated molecules, 298.15 K, machine-learned potential, ±2 kJ/mol)**

C=Cc1cnccc1-c1ccccc1

ion formed: atom | proton affinity (kJ/mol)
- C=Cc1c[nH+]ccc1-c1ccccc1: N | 960

COc1cccc(CCCc2ccccc2)c1

- C[OH+]c1cccc(CCCc2ccccc2)c1: O | 839

NCNS(=O)(=O)CCl

- [NH3+]CNS(=O)(=O)CCl: N | 896

C=CC(C#N)SC#N

- C=CC(C#N)SC#[NH+]: N | 779
- C=CC(C#[NH+])SC#N: N | 758
- C=CC(C#N)[SH+]C#N: S | 654

NCc1ccc(CN)nc1

- NCc1ccc(CN)[nH+]c1: N | 1001
- NCc1ccc(C[NH3+])nc1: N | 968
- NCc1ccc(C[NH3+])cn1: N | 917

O=C(COc1ccccc1)OC[N+](=O)[O-]

- O=[N+]([O-])COC(=[OH+])COc1ccccc1: O | 794
- O=C(C[OH+]c1ccccc1)OC[N+](=O)[O-]: O | 793
- O=C(COc1ccccc1)[OH+]C[N+](=O)[O-]: O | 725

NC(C(=O)OCO)[N+](=O)[O-]

- [NH3+]C(C(=O)OCO)[N+](=O)[O-]: N | 834
- NC(C(=[OH+])OCO)[N+](=O)[O-]: O | 800